## Isomers, computed (isolated molecules, 298.15 K)

### C11H17F3O3S (±0.012 eV)

| isomer | ΔH relative to the lowest isomer listed (eV) |
| --- | --- |
| CS(=O)(=O)[C@@H]1CO[C@]2(C(F)(F)F)CCCC[C@@H]2C1 | 0.000 |
| CS(=O)(=O)[C@@H]1CO[C@@]2(C(F)(F)F)CCCC[C@H]2C1 | 0.034 |
| CS(=O)(=O)[C@@H]1CO[C@@]2(C(F)(F)F)CCCC[C@@H]2C1 | 0.063 |
| CS(=O)(=O)[C@@H]1CO[C@]2(C(F)(F)F)CCCC[C@H]2C1 | 0.107 |

### C6H7NO2 (±0.008 eV)

| isomer | ΔH relative to the lowest isomer listed (eV) |
| --- | --- |
| C#C[C@@H]1O[C@@H]1NC(C)=O | 0.000 |
| C#C[C@@H]1O[C@H]1NC(C)=O | 0.079 |

### C12H13NO4 (±0.03 eV)

| isomer | ΔH relative to the lowest isomer listed (eV) |
| --- | --- |
| CC(=O)O[C@@H](NC(=O)c1ccccc1)C(C)=O | 0.000 |
| COC(=O)CC(=O)Nc1cccc(C(C)=O)c1 | 0.038 |
| CC(=O)CC(=O)Nc1cccc(OC(C)=O)c1 | 0.068 |
| COC(=O)c1cccc(C(=O)NCC(C)=O)c1 | 0.072 |
| CC(=O)N/C=C\C(=O)OCOc1ccccc1 | 0.632 |
| CC(=O)OC[C@@H](O)[C@@H](O)c1ccc(C#N)cc1 | 0.754 |
| COc1ccc(CC(=O)/N=C\OC(C)=O)cc1 | 1.151 |
| COCCOC(=O)OCc1ccc(C#N)cc1 | 1.425 |
| COC(=O)/C=N\C(=O)Cc1ccc(OC)cc1 | 1.725 |
| COc1ccc([C@@H]2CC[C@H]([N+](=O)[O-])C2=O)cc1 | 3.967 |
| CC(=O)C/C=C/OCc1ccc([N+](=O)[O-])cc1 | 4.470 |
| C=C[C@@H](O/C=C\OC)c1ccc([N+](=O)[O-])cc1 | 5.721 |

### C13H22F3OP (±0.012 eV)

| isomer | ΔH relative to the lowest isomer listed (eV) |
| --- | --- |
| CC[P@@](C)[C@@H]1CC[C@]2(C(F)(F)F)[C@H](O)CCC[C@H]12 | 0.000 |
| CC[P@@](C)[C@H]1CC[C@@]2(C(F)(F)F)[C@@H]1CCC[C@@H]2O | 0.029 |
| CC[P@@](C)[C@@H]1CC[C@@]2(C(F)(F)F)[C@H](O)CCC[C@@H]12 | 0.031 |
| CC[P@@](C)[C@@H]1CC[C@@]2(C(F)(F)F)[C@@H]1CCC[C@@H]2O | 0.045 |